Enthalpies of homolysis of CC(C)(C)CC(=S)OCC(=O)O (calculated, gas phase, 298.15 K, ±0.5 kcal/mol)

bond	radicals formed	enthalpy of homolysis (kcal/mol)
O-H	CC(C)(C)CC(=S)OCC([O])=O + hydrogen atom ([H])	111.3
C-O	CC(C)(C)CC(=S)OC[C]=O + hydroxyl radical ([OH])	109.3
C-H	[CH2]C(C)(C)CC(=S)OCC(=O)O + hydrogen atom ([H])	102.7
C-O	CC(C)(C)C[C]=S + [O]CC(=O)O	95.6
C-H	CC(C)(C)CC(=S)O[CH]C(=O)O + hydrogen atom ([H])	93.3
C-C	[CH2]C(C)(C)C + O=C(O)CO[C]=S	92.6
C-C	[CH2]OC(=S)CC(C)(C)C + O=[C]O	89.8
C-H	CC(C)(C)[CH]C(=S)OCC(=O)O + hydrogen atom ([H])	89.3
C-C	methyl radical ([CH3]) + C[C](C)CC(=S)OCC(=O)O	85.9
C-C	tert-butyl radical (C[C](C)C) + [CH2]C(=S)OCC(=O)O	76.8
C-O	CC(C)(C)CC([O])=S + [CH2]C(=O)O	58.0